Calculated bonds broken and formed (gas phase, 298.15 K, bond dissociation enthalpies in kcal/mol, from a machine-learned potential, ±0.5 kcal/mol)

OCCCCCBr + hydrogen peroxide (OO) → water (O) + OOCCCCCBr; broken H-O in OCCCCCBr 104.8, O-O in hydrogen peroxide (OO) 50.1; formed H-O in water (O) 118.6, O-O in OOCCCCCBr 43.7; ΔH 154.9 - 162.3 = -7.4 kcal/mol